# Proton affinities of CC(C)c1cc(C#N)oc1C#N (computed, isolated molecules, 298.15 K, machine-learned potential, ±0.02 eV)

ion formed: atom; proton affinity (eV)
CC(C)c1cc(C#N)oc1C#[NH+]: N; 8.038
CC(C)c1cc(C#[NH+])oc1C#N: N; 7.981